**Geometry (calculated, gas phase, Å, at the energy minimum)**

CC[C@H]1CCCO[C@H]1CN[C@H]1CC[C@@H]2CNCC[C@H]2C1, C17H32N2O

Rotational constants (GHz): 0.855, 0.120, 0.110

52
CC[C@H]1CCCO[C@H]1CN[C@H]1CC[C@@H]2CNCC[C@H]2C1 C17H32N2O
C -0.2915 0.7856 -4.9528
C -0.8629 0.8706 -3.5433
C -0.3505 2.0671 -2.7380
C -0.5485 3.4123 -3.4456
C -2.0251 3.7865 -3.5024
C -2.6092 3.7401 -2.1024
O -2.4058 2.4744 -1.4994
C -1.0250 2.1635 -1.3636
C -0.9726 0.9008 -0.5254
N 0.4031 0.5068 -0.2632
C 0.5329 -0.7433 0.4799
C 1.9916 -1.1808 0.4507
C 2.2226 -2.4485 1.2650
C 1.7478 -2.2744 2.7013
C 1.9512 -3.5371 3.5342
N 1.4613 -3.4386 4.9043
C 0.0682 -3.0048 4.9494
C -0.2052 -1.7232 4.1669
C 0.2789 -1.8553 2.7282
C 0.0624 -0.5811 1.9207
H 0.7986 0.8329 -4.9375
H -0.6496 1.5972 -5.5845
H -0.5783 -0.1510 -5.4292
H -0.6047 -0.0459 -3.0073
H -1.9530 0.8979 -3.5830
H 0.7251 1.9373 -2.5755
H -0.1093 3.3978 -4.4424
H -0.0135 4.1797 -2.8783
H -2.1548 4.7861 -3.9209
H -2.5726 3.0909 -4.1413
H -2.1433 4.5173 -1.4816
H -3.6849 3.9038 -2.1077
H -0.5321 2.9689 -0.8010
H -1.5599 0.1130 -1.0179
H -1.4669 1.1224 0.4189
H 0.8856 0.3918 -1.1469
H -0.0764 -1.5401 0.0173
H 2.5962 -0.3643 0.8551
H 2.3072 -1.3320 -0.5854
H 3.2809 -2.7184 1.2479
H 1.6769 -3.2825 0.8105
H 2.3323 -1.4664 3.1634
H 1.4238 -4.3671 3.0517
H 3.0089 -3.8051 3.5625
H 2.0313 -2.7715 5.4107
H -0.2214 -2.8910 5.9939
H -0.5389 -3.8150 4.5350
H 0.3146 -0.8863 4.6458
H -1.2734 -1.4909 4.1851
H -0.2963 -2.6637 2.2540
H 0.6193 0.2456 2.3737
H -0.9954 -0.3121 1.9504

CC[C@H]1CCCO[C@H]1CN[C@H]1CC[C@@H]2CNCC[C@@H]2C1, C17H32N2O

Rotational constants (GHz): 0.833, 0.124, 0.121

52
CC[C@H]1CCCO[C@H]1CN[C@H]1CC[C@@H]2CNCC[C@@H]2C1 C17H32N2O
C 0.7952 -2.0067 -3.8170
C 0.6872 -0.5191 -4.1440
C -0.6926 0.1173 -3.9451
C -1.7640 -0.5531 -4.8226
C -3.1505 -0.3441 -4.2291
C -3.2120 -1.0229 -2.8582
O -1.9405 -1.0419 -2.2147
C -1.2062 0.1473 -2.4954
C -0.1512 0.3008 -1.4236
N -0.8023 0.4959 -0.1376
C 0.0977 0.4022 1.0060
C 1.0392 1.5990 1.0624
C 1.9159 1.5523 2.3098
C 1.0755 1.5015 3.5838
C 1.9337 1.4415 4.8502
N 2.6047 0.1668 5.0781
C 1.6575 -0.9427 5.0576
C 0.8145 -1.0026 3.7868
C 0.0894 0.3246 3.5580
C -0.7413 0.3413 2.2764
H 0.2268 -2.6171 -4.5164
H 1.8346 -2.3280 -3.8781
H 0.4266 -2.2295 -2.8179
H 0.9744 -0.3667 -5.1882
H 1.4195 0.0331 -3.5516
H -0.6066 1.1641 -4.2560
H -1.5744 -1.6258 -4.8774
H -1.7087 -0.1667 -5.8407
H -3.3560 0.7239 -4.1378
H -3.9249 -0.7619 -4.8723
H -3.9419 -0.5257 -2.2106
H -3.5003 -2.0681 -2.9640
H -1.8852 1.0013 -2.3816
H 0.5141 -0.5735 -1.4225
H 0.4564 1.1757 -1.6638
H -1.5060 -0.2296 -0.0527
H 0.7155 -0.5093 0.9374
H 0.4297 2.5076 1.0652
H 1.6648 1.6324 0.1689
H 2.5669 2.4289 2.3414
H 2.5732 0.6797 2.2546
H 0.4886 2.4272 3.6212
H 2.6876 2.2306 4.8308
H 1.2951 1.6270 5.7188
H 3.3085 0.0196 4.3653
H 2.2089 -1.8716 5.2026
H 0.9981 -0.8217 5.9225
H 0.0820 -1.8112 3.8575
H 1.4638 -1.2384 2.9399
H -0.5974 0.4572 4.4023
H -1.3899 -0.5401 2.2444
H -1.3934 1.2194 2.2768

CC[C@H]1CCCO[C@H]2CC[C@H]12, C10H18O

Rotational constants (GHz): 1.443, 1.011, 0.660

29
CC[C@H]1CCCO[C@H]2CC[C@H]12 C10H18O
C -0.8678 -2.8378 -0.6626
C -1.5477 -1.4902 -0.4635
C -0.6398 -0.2986 -0.7653
C -1.3928 1.0312 -0.5751
C -1.3715 1.6117 0.8461
C -0.1585 2.4821 1.1745
O 1.0567 1.7857 1.3867
C 1.3994 0.9907 0.2864
C 2.6885 0.1766 0.3957
C 1.9580 -0.9437 -0.3846
C 0.6214 -0.3190 0.0845
H -1.5608 -3.6590 -0.4850
H -0.0247 -2.9621 0.0157
H -0.4893 -2.9320 -1.6815
H -1.9067 -1.4084 0.5675
H -2.4307 -1.4310 -1.1045
H -0.3447 -0.3658 -1.8186
H -2.4291 0.8831 -0.8867
H -0.9817 1.7853 -1.2516
H -2.2432 2.2600 0.9650
H -1.4685 0.8245 1.5970
H -0.3378 3.0292 2.0983
H -0.0225 3.2135 0.3659
H 1.3942 1.5887 -0.6361
H 2.8491 -0.1120 1.4333
H 3.6010 0.5983 -0.0170
H 2.1676 -1.9738 -0.1097
H 2.0853 -0.8279 -1.4612
H 0.3965 -0.6993 1.0862

CC[C@H]1CCCO[C@H]2CC[C@@H]12, C10H18O

Rotational constants (GHz): 1.358, 1.126, 0.795

29
CC[C@H]1CCCO[C@H]2CC[C@@H]12 C10H18O
C -1.7909 1.3463 -1.7843
C -0.4638 0.8058 -1.2653
C -0.3255 0.9317 0.2545
C -1.4496 0.2157 1.0186
C -1.6466 -1.2616 0.6879
C -0.4378 -2.1502 0.9298
O 0.6165 -1.8798 0.0195
C 1.5243 -0.9240 0.5010
C 2.4789 -0.3649 -0.5562
C 2.2929 1.0346 0.0760
C 1.0333 0.5177 0.8191
H -2.6323 0.7405 -1.4491
H -1.9594 2.3674 -1.4381
H -1.8070 1.3563 -2.8732
H -0.3446 -0.2352 -1.5650
H 0.3477 1.3615 -1.7393
H -0.4268 1.9998 0.4873
H -2.3921 0.7360 0.8381
H -1.2492 0.3158 2.0899
H -1.9433 -1.3799 -0.3565
H -2.4721 -1.6477 1.2919
H -0.0782 -2.0455 1.9609
H -0.7144 -3.1935 0.7777
H 2.0658 -1.3329 1.3627
H 3.4827 -0.7809 -0.5928
H 2.0227 -0.4300 -1.5414
H 3.0957 1.2855 0.7662
H 2.1487 1.8693 -0.6072
H 1.0246 0.7422 1.8874

CC[C@H]1CCCO[C@@H]2CC[C@H]12, C10H18O

Rotational constants (GHz): 1.403, 1.004, 0.653

29
CC[C@H]1CCCO[C@@H]2CC[C@H]12 C10H18O
C 2.9122 0.8592 -0.9559
C 2.0842 -0.2213 -0.2724
C 0.5835 0.0828 -0.2254
C -0.0325 -0.1027 -1.6180
C -1.3952 0.5418 -1.8455
C -2.4896 0.0849 -0.9004
O -2.2437 0.5199 0.4265
C -1.5472 -0.4223 1.1967
C -1.0138 0.1488 2.5096
C 0.3029 -0.6220 2.2720
C -0.0999 -0.8292 0.7869
H 3.9718 0.6074 -0.9413
H 2.7888 1.8153 -0.4460
H 2.6235 0.9999 -1.9968
H 2.4574 -0.3543 0.7440
H 2.2290 -1.1806 -0.7789
H 0.4500 1.1254 0.0882
H -0.1020 -1.1792 -1.8113
H 0.6535 0.2957 -2.3676
H -1.3090 1.6270 -1.7546
H -1.7200 0.3322 -2.8684
H -3.4435 0.5194 -1.1990
H -2.5955 -1.0066 -0.9239
H -2.1678 -1.3132 1.3488
H -0.8763 1.2238 2.4087
H -1.5776 -0.0601 3.4150
H 1.2230 -0.0715 2.4558
H 0.3443 -1.5610 2.8203
H -0.0107 -1.8594 0.4331

CC[C@H]1CCCO[C@@H]2CC[C@@H]12, C10H18O

Rotational constants (GHz): 1.464, 0.969, 0.643

29
CC[C@H]1CCCO[C@@H]2CC[C@@H]12 C10H18O
C -1.5522 -2.4988 -1.3249
C -0.2727 -1.7806 -0.9155
C -0.4116 -0.2598 -0.8761
C -1.5419 0.1629 0.0776
C -1.5137 1.6213 0.5518
C -0.6466 1.8889 1.7816
O 0.7512 1.8936 1.5566
C 1.2028 0.6927 0.9937
C 2.6919 0.6296 0.6504
C 2.2994 -0.1747 -0.6128
C 0.8856 0.4470 -0.4902
H -1.9261 -2.1074 -2.2724
H -2.3390 -2.3788 -0.5818
H -1.3764 -3.5662 -1.4508
H 0.0508 -2.1377 0.0677
H 0.5222 -2.0421 -1.6165
H -0.6855 0.0645 -1.8864
H -1.5133 -0.4834 0.9625
H -2.4994 -0.0359 -0.4051
H -2.5291 1.9083 0.8356
H -1.2171 2.2928 -0.2570
H -0.8713 2.8757 2.1824
H -0.8911 1.1446 2.5519
H 0.9009 -0.1625 1.6147
H 3.3687 0.1764 1.3699
H 3.0420 1.6270 0.3896
H 2.8557 0.0130 -1.5275
H 2.2937 -1.2440 -0.4104
H 0.9219 1.4333 -0.9587